## Calculated enthalpies of homolysis (gas phase, 298.15 K, ±2 kJ/mol)

### COCOCCC(C)=O

bond,radicals formed,enthalpy of homolysis (kJ/mol)
C-C,[CH2]OCOC + [CH2]C(C)=O,343.2
C-O,[CH3] + CC(=O)CCOC[O],346.0
C-C,[CH2]COCOC + C[C]=O,352.7
C-C,COCOCC[C]=O + [CH3],353.8
C-O,COC[O] + [CH2]CC(C)=O,356.8
C-O,C[O] + [CH2]OCCC(C)=O,372.3
C-O,[CH2]OC + CC(=O)CC[O],373.6
C-H,COCOC[CH]C(C)=O + [H],394.0
C-H,COCO[CH]CC(C)=O + [H],402.3
C-H,[CH2]C(=O)CCOCOC + [H],403.8
C-H,[CH2]OCOCCC(C)=O + [H],404.5
C-H,CO[CH]OCCC(C)=O + [H],408.0

### COCOCCCO

bond,radicals formed,enthalpy of homolysis (kJ/mol)
C-O,[CH3] + [O]COCCCO,349.6
C-O,COC[O] + [CH2]CCO,364.9
C-C,[CH2]COCOC + [CH2]O,371.5
C-O,C[O] + [CH2]OCCCO,373.2
C-C,[CH2]OCOC + [CH2]CO,373.3
C-O,[CH2]OC + [O]CCCO,375.2
C-H,COCOCC[CH]O + [H],392.0
C-O,[CH2]CCOCOC + [OH],400.8
C-H,COCO[CH]CCO + [H],402.3
C-H,[CH2]OCOCCCO + [H],407.1
C-H,CO[CH]OCCCO + [H],408.2
C-H,COCOC[CH]CO + [H],422.1
O-H,COCOCCC[O] + [H],445.2

### COCOCCO

bond,radicals formed,enthalpy of homolysis (kJ/mol)
C-O,[CH3] + [O]COCCO,351.3
C-C,[CH2]OCOC + [CH2]O,361.5
C-O,COC[O] + [CH2]CO,366.0
C-O,C[O] + [CH2]OCCO,375.1
C-O,[CH2]OC + [O]CCO,376.3
C-H,COCOC[CH]O + [H],392.3
C-O,[CH2]COCOC + [OH],404.5
C-H,COCO[CH]CO + [H],407.5
C-H,[CH2]OCOCCO + [H],408.7
C-H,CO[CH]OCCO + [H],409.6
O-H,COCOCC[O] + [H],450.2

### COCOCCl

bond,radicals formed,enthalpy of homolysis (kJ/mol)
C-O,[CH3] + [O]COCCl,347.4
C-Cl,[CH2]OCOC + [Cl],349.7
C-O,COC[O] + [CH2]Cl,356.8
C-O,[CH2]OC + [O]CCl,370.4
C-O,C[O] + [CH2]OCCl,377.1
C-H,[CH2]OCOCCl + [H],407.7
C-H,COCO[CH]Cl + [H],408.5
C-H,CO[CH]OCCl + [H],412.2

### COCOCN(C)C

bond,radicals formed,enthalpy of homolysis (kJ/mol)
C-N,C[N]COCOC + [CH3],337.6
C-O,COC[O] + [CH2]N(C)C,338.1
C-N,[CH2]OCOC + C[N]C,339.1
C-O,[CH3] + CN(C)COC[O],348.6
C-O,[CH2]OC + CN(C)C[O],368.5
C-O,C[O] + [CH2]OCN(C)C,369.8
C-H,[CH2]N(C)COCOC + [H],391.4
C-H,COCO[CH]N(C)C + [H],391.9
C-H,[CH2]OCOCN(C)C + [H],405.3
C-H,CO[CH]OCN(C)C + [H],406.0

### COCOCNC(C)=O

bond,radicals formed,enthalpy of homolysis (kJ/mol)
C-O,COC[O] + [CH2]NC(C)=O,342.2
C-O,[CH3] + CC(=O)NCOC[O],345.7
C-C,COCOCN[C]=O + [CH3],369.6
C-O,[CH2]OC + CC(=O)NC[O],372.8
C-O,C[O] + [CH2]OCNC(C)=O,377.6
C-H,COCO[CH]NC(C)=O + [H],398.0
C-N,[CH2]OCOC + CC([NH])=O,402.6
C-N,COCOC[NH] + C[C]=O,403.1
C-H,CO[CH]OCNC(C)=O + [H],407.4
C-H,[CH2]OCOCNC(C)=O + [H],411.1
C-H,[CH2]C(=O)NCOCOC + [H],411.6
N-H,COCOC[N]C(C)=O + [H],460.8

### COCOCOC(C)=O

bond,radicals formed,enthalpy of homolysis (kJ/mol)
C-O,[CH3] + CC(=O)OCOC[O],345.9
C-O,[CH2]OC + CC(=O)OC[O],362.9
C-O,COC[O] + [CH2]OC(C)=O,365.3
C-O,[CH2]OCOC + CC([O])=O,372.3
C-O,C[O] + [CH2]OCOC(C)=O,372.3
C-C,COCOCO[C]=O + [CH3],391.2
C-O,COCOC[O] + C[C]=O,400.9
C-H,[CH2]OCOCOC(C)=O + [H],407.7
C-H,CO[CH]OCOC(C)=O + [H],410.2
C-H,[CH2]C(=O)OCOCOC + [H],412.3
C-H,COCO[CH]OC(C)=O + [H],412.6

### COCOCS(C)(=O)=O

bond,radicals formed,enthalpy of homolysis (kJ/mol)
C-S,[CH2]OCOC + C[S](=O)=O,283.9
C-S,COCOC[S](=O)=O + [CH3],298.5
C-O,[CH3] + CS(=O)(=O)COC[O],346.4
C-O,COC[O] + [CH2]S(C)(=O)=O,361.4
C-O,C[O] + [CH2]OCS(C)(=O)=O,379.4
C-O,[CH2]OC + CS(=O)(=O)C[O],382.9
C-H,COCO[CH]S(C)(=O)=O + [H],403.8
C-H,[CH2]OCOCS(C)(=O)=O + [H],408.7
C-H,CO[CH]OCS(C)(=O)=O + [H],415.6
C-H,[CH2]S(=O)(=O)COCOC + [H],438.0